# Conformers (computed, gas phase, atoms numbered as in the SMILES, hydrogens last, machine-learned potential, ±0.1 kcal/mol)

## O=[N+]([O-])[C@H]1CNCCC[C@@H]2CCOC[C@H]21

conformer: shape | ΔE (kcal/mol)
1: O1-N2-C4-C5 152°; C9 on C10 equatorial; C4 on C15 equatorial | 0.00
2: O1-N2-C4-C5 -28°; C9 on C10 equatorial; C4 on C15 equatorial | 1.45
3: O1-N2-C4-C5 -65°; C9 on C10 equatorial; C4 on C15 equatorial | 2.18
4: O1-N2-C4-C5 -114° | 4.52
5: O1-N2-C4-C5 -48° | 4.67

## C#C[C@H]1CN[C@@H](NN)[C@H](C)C1

1: N5-C6-N7-N8 52°; C6-N7-N8-H19 -24°; C2 on C3 axial; N7 on C6 equatorial; C10 on C9 equatorial | 0.00
2: N5-C6-N7-N8 -66°; C6-N7-N8-H19 -89°; C2 on C3 axial; N7 on C6 equatorial; C10 on C9 equatorial | 2.59
3: N5-C6-N7-N8 63°; C6-N7-N8-H19 -72°; C2 on C3 axial; N7 on C6 equatorial; C10 on C9 equatorial | 2.61
4: N5-C6-N7-N8 -156°; C6-N7-N8-H19 -30°; C2 on C3 axial; N7 on C6 equatorial; C10 on C9 equatorial | 3.13
5: N5-C6-N7-N8 -71°; C6-N7-N8-H19 90°; C2 on C3 axial; N7 on C6 equatorial; C10 on C9 equatorial | 3.51

## C#C[C@H](C=C)C[C@H](C=C)c1cccs1

1: C2-C3-C4-C5 -4°; C2-C3-C6-C7 -61°; C3-C6-C7-C8 -63°; C6-C7-C8-C9 112°; C6-C7-C10-C11 -120° | 0.00
2: C2-C3-C4-C5 122°; C2-C3-C6-C7 -174°; C3-C6-C7-C8 -178°; C6-C7-C8-C9 115°; C6-C7-C10-C11 -123° | 0.01
3: C2-C3-C4-C5 -3°; C2-C3-C6-C7 -63°; C3-C6-C7-C8 -69°; C6-C7-C8-C9 -14°; C6-C7-C10-C11 -97° | 0.95
4: C2-C3-C4-C5 -127°; C2-C3-C6-C7 -59°; C3-C6-C7-C8 -63°; C6-C7-C8-C9 114°; C6-C7-C10-C11 -119° | 1.01
5: C2-C3-C4-C5 124°; C2-C3-C6-C7 -63°; C3-C6-C7-C8 -70°; C6-C7-C8-C9 -13°; C6-C7-C10-C11 -99° | 1.23

## C#C[C@H](C=C)C[C@@H](C=C)c1cccs1

1: C2-C3-C4-C5 -4°; C2-C3-C6-C7 -60°; C3-C6-C7-C8 179°; C6-C7-C8-C9 2°; C6-C7-C10-C11 105° | 0.00
2: C2-C3-C4-C5 -3°; C2-C3-C6-C7 -60°; C3-C6-C7-C8 178°; C6-C7-C8-C9 3°; C6-C7-C10-C11 -74° | 0.64
3: C2-C3-C4-C5 -127°; C2-C3-C6-C7 -59°; C3-C6-C7-C8 179°; C6-C7-C8-C9 -115°; C6-C7-C10-C11 117° | 1.25
4: C2-C3-C4-C5 -125°; C2-C3-C6-C7 -58°; C3-C6-C7-C8 178°; C6-C7-C8-C9 3°; C6-C7-C10-C11 -75° | 1.74
5: C2-C3-C4-C5 -126°; C2-C3-C6-C7 -60°; C3-C6-C7-C8 177°; C6-C7-C8-C9 -115°; C6-C7-C10-C11 -59° | 1.92

## CCCO[C@]1(CNc2ncsc2CC)SC[C@@H]1SC

1: C1-C2-C3-O4 178°; C2-C3-O4-C5 165°; C3-O4-C5-C6 64°; O4-C5-C6-N7 58°; C5-C6-N7-C8 90° | 0.00
2: C1-C2-C3-O4 69°; C2-C3-O4-C5 168°; C3-O4-C5-C6 65°; O4-C5-C6-N7 57°; C5-C6-N7-C8 -94° | 1.99
3: C1-C2-C3-O4 -63°; C2-C3-O4-C5 176°; C3-O4-C5-C6 165°; O4-C5-C6-N7 -64°; C5-C6-N7-C8 -167° | 2.26
4: C1-C2-C3-O4 -62°; C2-C3-O4-C5 166°; C3-O4-C5-C6 67°; O4-C5-C6-N7 54°; C5-C6-N7-C8 -170° | 3.14

## CO[C@H]1N[C@H]2C[C@@H](C(F)(F)F)C[C@H]2CO1

1: C1-O2-C3-N4 175°; C6-C7-C8-F9 -180°; O2 on C3 axial; C6 on C5 axial; C12 on C13 equatorial | 0.00
2: C1-O2-C3-N4 169°; C6-C7-C8-F9 -61° | 0.41
3: C1-O2-C3-N4 173°; C6-C7-C8-F9 -60° | 1.19